Calculated positions (bohr) and forces (hartree/bohr, ±0.00018), distorted molecules. Atoms in the order of the SMILES, hydrogens last

## C#C/C=C\[C@H](O)C=O

Energy above the relaxed shape: 0.1619 hartree

atom x y z Fx Fy Fz
C1 -2.076 2.543 -4.541 -0.0253 -0.0291 0.2080
C2 -2.320 2.218 -2.103 0.0138 0.0311 -0.1802
C3 -2.452 1.890 0.427 -0.0244 0.0055 0.1120
C4 -1.101 0.022 1.683 -0.0589 0.0133 0.0018
C5 0.474 -1.955 0.426 0.0363 0.0073 0.0801
O6 1.038 -4.122 2.273 -0.4045 0.0274 -0.1352
C7 2.792 -0.441 0.500 0.1379 0.0393 0.0123
O8 4.884 -1.206 1.440 -0.0725 0.0125 -0.0245
H9 -1.722 2.810 -6.354 0.0117 0.0101 -0.0714
H10 -3.899 3.318 1.934 0.0484 -0.0444 -0.0555
H11 -1.449 -0.216 3.678 0.0059 0.0013 0.0025
H12 -0.117 -1.944 -1.478 -0.0095 -0.0359 -0.0258
H13 2.464 -4.128 2.609 0.3658 0.0092 0.0733
H14 3.028 1.725 -0.123 -0.0248 -0.0475 0.0025

Bond to hydrogen, length, relaxed length, force on H away from its neighbour:
C1–H9 1.866 2.006 0.0730
C3–H10 2.531 2.043 -0.0858
C4–H11 2.039 2.044 0.0013
C5–H12 1.994 2.073 0.0273
O6–H13 1.465 1.828 0.3728
C7–H14 2.266 2.078 -0.0487

## CP(C)N[C@H](C(=O)O)c1ccc(C(F)(F)F)cc1

Energy above the relaxed shape: 0.1191 hartree

atom x y z Fx Fy Fz
C1 -1.602 6.572 -3.763 0.0114 0.0258 -0.0481
P2 -2.194 3.513 -2.412 -0.0396 0.0472 0.0646
C3 -0.412 1.710 -4.375 -0.0839 -0.0827 -0.0487
N4 -0.312 4.024 0.406 -0.1955 -0.0384 -0.0251
C5 -0.896 2.267 2.385 0.0237 0.0497 -0.0181
C6 0.595 3.336 4.466 0.0734 -0.0012 0.0019
O7 2.625 4.458 4.223 -0.0388 -0.0120 0.0100
O8 -0.321 2.550 6.612 -0.0143 -0.0005 0.0358
C9 -0.362 -0.352 1.784 0.0422 -0.0136 0.0126
C10 -2.130 -2.179 1.696 -0.0872 0.0291 0.0022
C11 -1.756 -4.626 0.941 -0.0198 -0.0596 -0.0226
C12 0.662 -5.471 0.395 0.0052 0.0610 0.0241
C13 1.218 -8.167 -0.282 -0.0103 0.0624 0.0063
F14 2.122 -8.159 -2.571 0.0149 -0.0162 -0.0373
F15 2.899 -8.993 1.263 0.0416 -0.0289 0.0282
F16 -0.733 -9.645 -0.150 -0.0273 -0.0191 -0.0038
C17 2.662 -3.504 0.738 0.0150 -0.0823 -0.0091
C18 2.168 -1.081 1.412 0.0276 0.0172 -0.0093
H19 -2.382 8.335 -3.112 -0.0041 -0.0015 0.0258
H20 -2.275 6.802 -5.742 -0.0027 -0.0194 0.0052
H21 0.416 6.903 -4.115 0.0025 -0.0012 0.0102
H22 1.381 2.028 -4.610 0.1041 0.0243 -0.0143
H23 -1.370 1.380 -6.290 0.0116 0.0180 0.0220
H24 -0.643 -0.239 -3.720 0.0072 -0.0011 0.0077
H25 1.175 4.462 -0.214 0.1628 0.0326 -0.0319
H26 -2.768 2.642 2.917 -0.0326 -0.0054 0.0018
H27 0.698 3.168 7.987 0.0037 0.0010 0.0006
H28 -4.197 -1.486 1.990 0.0380 -0.0165 -0.0030
H29 -3.466 -5.990 0.601 0.0354 0.0300 0.0122
H30 4.691 -4.231 0.642 -0.0300 0.0151 -0.0036
H31 3.897 0.213 1.487 -0.0341 -0.0135 0.0040

Bond to hydrogen, length, relaxed length, force on H away from its neighbour:
C1–H19 2.035 2.055 0.0085
C1–H20 2.103 2.058 -0.0062
C1–H21 2.075 2.063 0.0005
C3–H22 1.836 2.064 0.1077
C3–H23 2.167 2.063 -0.0273
C3–H24 2.069 2.058 0.0027
N4–H25 1.670 1.916 0.1654
C5–H26 1.982 2.059 0.0303
O8–H27 1.820 1.826 0.0029
C10–H28 2.200 2.045 -0.0413
C11–H29 2.214 2.041 -0.0477
C17–H30 2.157 2.043 -0.0331
C18–H31 2.161 2.045 -0.0352